**Effects of one substituent, computed (isolated molecules, 298.15 K, ±2 kJ/mol)**

Bond dissociation enthalpy:

substituent: molecule | product | bond dissociation enthalpy (kJ/mol)
- methylsulfonyl: CC(C)N1CC(S(C)(=O)=O)CC1=O | CC(C)N1CC(S(C)(=O)=O)[CH]C1=O + [H] | 396.8
- acetyl: CC(=O)C1CC(=O)N(C(C)C)C1 | CC(=O)C1[CH]C(=O)N(C(C)C)C1 + [H] | 397.5
- phenyl: CC(C)N1CC(c2ccccc2)CC1=O | CC(C)N1CC(c2ccccc2)[CH]C1=O + [H] | 398.2
- carbamoyl: CC(C)N1CC(C(N)=O)CC1=O | CC(C)N1CC(C(N)=O)[CH]C1=O + [H] | 399.0
- cyclopropyl: CC(C)N1CC(C2CC2)CC1=O | CC(C)N1CC(C2CC2)[CH]C1=O + [H] | 399.6
- isopropyl: CC(C)C1CC(=O)N(C(C)C)C1 | CC(C)C1[CH]C(=O)N(C(C)C)C1 + [H] | 399.8
- formyl: CC(C)N1CC(C=O)CC1=O | CC(C)N1CC(C=O)[CH]C1=O + [H] | 400.3
- methyl: CC1CC(=O)N(C(C)C)C1 | CC1[CH]C(=O)N(C(C)C)C1 + [H] | 400.4
- methoxycarbonyl: COC(=O)C1CC(=O)N(C(C)C)C1 | COC(=O)C1[CH]C(=O)N(C(C)C)C1 + [H] | 400.4
- carboxy: CC(C)N1CC(C(=O)O)CC1=O | CC(C)N1CC(C(=O)O)[CH]C1=O + [H] | 400.9
- benzyl: CC(C)N1CC(Cc2ccccc2)CC1=O | CC(C)N1CC(Cc2ccccc2)[CH]C1=O + [H] | 401.5
- amino: CC(C)N1CC(N)CC1=O | CC(C)N1CC(N)[CH]C1=O + [H] | 401.5
- nitro: CC(C)N1CC([N+](=O)[O-])CC1=O | CC(C)N1CC([N+](=O)[O-])[CH]C1=O + [H] | 403.9
- trifluoromethyl: CC(C)N1CC(C(F)(F)F)CC1=O | CC(C)N1CC(C(F)(F)F)[CH]C1=O + [H] | 404.0
- ethynyl: C#CC1CC(=O)N(C(C)C)C1 | C#CC1[CH]C(=O)N(C(C)C)C1 + [H] | 404.8
- methoxy: COC1CC(=O)N(C(C)C)C1 | COC1[CH]C(=O)N(C(C)C)C1 + [H] | 405.1
- dimethylamino: CC(C)N1CC(N(C)C)CC1=O | CC(C)N1CC(N(C)C)[CH]C1=O + [H] | 406.9
- acetoxy: CC(=O)OC1CC(=O)N(C(C)C)C1 | CC(=O)OC1[CH]C(=O)N(C(C)C)C1 + [H] | 407.0
- cyano: CC(C)N1CC(C#N)CC1=O | CC(C)N1CC(C#N)[CH]C1=O + [H] | 407.1
- fluoro: CC(C)N1CC(F)CC1=O | CC(C)N1CC(F)[CH]C1=O + [H] | 409.1

substituent: molecule | product | bond dissociation enthalpy (kJ/mol)
- aminomethyl: NCc1c[nH]c2cc([N+](=O)[O-])ccc12 | NCc1c[nH]c2cc([N+](=O)[O-])[c]cc12 + [H] | 483.2
- tert-butyl: CC(C)(C)c1c[nH]c2cc([N+](=O)[O-])ccc12 | CC(C)(C)c1c[nH]c2cc([N+](=O)[O-])[c]cc12 + [H] | 483.6
- isopropyl: CC(C)c1c[nH]c2cc([N+](=O)[O-])ccc12 | CC(C)c1c[nH]c2cc([N+](=O)[O-])[c]cc12 + [H] | 483.7
- ethyl: CCc1c[nH]c2cc([N+](=O)[O-])ccc12 | CCc1c[nH]c2cc([N+](=O)[O-])[c]cc12 + [H] | 483.7
- methoxycarbonyl: COC(=O)c1c[nH]c2cc([N+](=O)[O-])ccc12 | COC(=O)c1c[nH]c2cc([N+](=O)[O-])[c]cc12 + [H] | 483.7
- methyl: Cc1c[nH]c2cc([N+](=O)[O-])ccc12 | Cc1c[nH]c2cc([N+](=O)[O-])[c]cc12 + [H] | 483.8
- phenyl: O=[N+]([O-])c1ccc2c(-c3ccccc3)c[nH]c2c1 | O=[N+]([O-])c1[c]cc2c(-c3ccccc3)c[nH]c2c1 + [H] | 483.8
- hydroxymethyl: O=[N+]([O-])c1ccc2c(CO)c[nH]c2c1 | O=[N+]([O-])c1[c]cc2c(CO)c[nH]c2c1 + [H] | 483.9
- H: O=[N+]([O-])c1ccc2cc[nH]c2c1 | O=[N+]([O-])c1[c]cc2cc[nH]c2c1 + [H] | 483.9
- formyl: O=Cc1c[nH]c2cc([N+](=O)[O-])ccc12 | O=Cc1c[nH]c2cc([N+](=O)[O-])[c]cc12 + [H] | 484.0
- carboxy: O=C(O)c1c[nH]c2cc([N+](=O)[O-])ccc12 | O=C(O)c1c[nH]c2cc([N+](=O)[O-])[c]cc12 + [H] | 484.0
- ethynyl: C#Cc1c[nH]c2cc([N+](=O)[O-])ccc12 | C#Cc1c[nH]c2cc([N+](=O)[O-])[c]cc12 + [H] | 484.3
- amino: Nc1c[nH]c2cc([N+](=O)[O-])ccc12 | Nc1c[nH]c2cc([N+](=O)[O-])[c]cc12 + [H] | 484.3
- acetoxy: CC(=O)Oc1c[nH]c2cc([N+](=O)[O-])ccc12 | CC(=O)Oc1c[nH]c2cc([N+](=O)[O-])[c]cc12 + [H] | 484.6
- hydroxy: O=[N+]([O-])c1ccc2c(O)c[nH]c2c1 | O=[N+]([O-])c1[c]cc2c(O)c[nH]c2c1 + [H] | 484.6
- chloro: O=[N+]([O-])c1ccc2c(Cl)c[nH]c2c1 | O=[N+]([O-])c1[c]cc2c(Cl)c[nH]c2c1 + [H] | 484.9
- bromo: O=[N+]([O-])c1ccc2c(Br)c[nH]c2c1 | O=[N+]([O-])c1[c]cc2c(Br)c[nH]c2c1 + [H] | 484.9
- fluoro: O=[N+]([O-])c1ccc2c(F)c[nH]c2c1 | O=[N+]([O-])c1[c]cc2c(F)c[nH]c2c1 + [H] | 485.1
- trifluoromethyl: O=[N+]([O-])c1ccc2c(C(F)(F)F)c[nH]c2c1 | O=[N+]([O-])c1[c]cc2c(C(F)(F)F)c[nH]c2c1 + [H] | 485.2
- cyano: N#Cc1c[nH]c2cc([N+](=O)[O-])ccc12 | N#Cc1c[nH]c2cc([N+](=O)[O-])[c]cc12 + [H] | 485.5

Proton affinity:

substituent: molecule | product | proton affinity (kJ/mol)
- cyano: N#Cc1ccnc(N)n1 | N#Cc1cc[nH+]c(N)n1 | 869.1
- methylsulfonyl: CS(=O)(=O)c1ccnc(N)n1 | CS(=O)(=O)c1cc[nH+]c(N)n1 | 883.3
- carboxy: Nc1nccc(C(=O)O)n1 | Nc1nc(C(=O)O)cc[nH+]1 | 887.5
- formyl: Nc1nccc(C=O)n1 | Nc1nc(C=O)cc[nH+]1 | 894.2
- fluoro: Nc1nccc(F)n1 | Nc1nc(F)cc[nH+]1 | 899.7
- acetyl: CC(=O)c1ccnc(N)n1 | CC(=O)c1cc[nH+]c(N)n1 | 905.4
- H: Nc1ncccn1 | Nc1nccc[nH+]1 | 916.0
- ethynyl: C#Cc1ccnc(N)n1 | C#Cc1cc[nH+]c(N)n1 | 918.6
- hydroxymethyl: Nc1nccc(CO)n1 | Nc1nc(CO)cc[nH+]1 | 927.9
- mercapto: Nc1nccc(S)n1 | Nc1nc(S)cc[nH+]1 | 930.0
- acetoxy: CC(=O)Oc1ccnc(N)n1 | CC(=O)Oc1cc[nH+]c(N)n1 | 930.8
- hydroxy: Nc1nccc(O)n1 | Nc1nc(O)cc[nH+]1 | 932.8
- vinyl: C=Cc1ccnc(N)n1 | C=Cc1cc[nH+]c(N)n1 | 936.1
- ethyl: CCc1ccnc(N)n1 | CCc1cc[nH+]c(N)n1 | 937.1
- isopropyl: CC(C)c1ccnc(N)n1 | CC(C)c1cc[nH+]c(N)n1 | 938.5
- tert-butyl: CC(C)(C)c1ccnc(N)n1 | CC(C)(C)c1cc[nH+]c(N)n1 | 940.4
- cyclopropyl: Nc1nccc(C2CC2)n1 | Nc1nc(C2CC2)cc[nH+]1 | 947.6
- methoxy: COc1ccnc(N)n1 | COc1cc[nH+]c(N)n1 | 949.9
- amino: Nc1ccnc(N)n1 | Nc1cc[nH+]c(N)n1 | 970.3
- dimethylamino: CN(C)c1ccnc(N)n1 | CN(C)c1cc[nH+]c(N)n1 | 992.7